Enthalpies of isomers (computed, isolated molecules, 298.15 K):

**C12H9NO (±1 kJ/mol)**

isomer	ΔH relative to the lowest isomer listed (kJ/mol)
C#C/C=C(/O)Cc1ccc(C#N)cc1	11
C#C/C=C(\O)Cc1ccc(C#N)cc1	0

**C4H9NO2 (±0.7 kJ/mol)**

isomer	ΔH relative to the lowest isomer listed (kJ/mol)
OC/C=N\CCO	22
OC/C=N/CCO	0

**C7H12OS (±0.8 kJ/mol)**

isomer	ΔH relative to the lowest isomer listed (kJ/mol)
CS[C@H]1CC[C@H](C=O)C1	5
CS[C@H]1CC[C@@H](C=O)C1	0

**C16H17ClN4O3 (±1.4 kJ/mol)**

isomer	ΔH relative to the lowest isomer listed (kJ/mol)
CC(=O)Nc1ccnc2c1[C@H](Cl)CC[C@@H]2NCC(=O)c1ccno1	7
CC(=O)Nc1ccnc2c1[C@H](Cl)CC[C@H]2NCC(=O)c1ccno1	0

**C15H15N5O2 (±1.3 kJ/mol)**

isomer	ΔH relative to the lowest isomer listed (kJ/mol)
CC(=O)C[C@H](C)n1cnnc1/C=N\c1ccnc2ccoc12	11
CC(=O)C[C@H](C)n1cnnc1/C=N/c1ccnc2ccoc12	0

**C13H10N4O3 (±4 kJ/mol)**

isomer	ΔH relative to the lowest isomer listed (kJ/mol)
O=[N+]([O-])c1ccc2cccc(CCc3nnon3)c2c1	542
C=CC(=O)c1cc(COc2nn[nH]n2)ccc1C#CO	522
COc1n[nH]c(C#Cc2cc(O)cc(N)c2C#N)c1O	331
C=Cc1ccc(C=O)c(/C=N/c2nc(C(N)=O)no2)c1	253
O=Cc1c(Oc2ccc3c[nH]nc3n2)ccnc1CO	206
NC(=O)c1cccc(/C=C/C(=O)Oc2cnncn2)c1	174
N#Cc1c(C(N)=O)cc(Cc2ccccn2)n1C(=O)O	17
NC(=O)c1nc2ccc(C(=O)Nc3ccoc3)cc2[nH]1	0

**C9H17NO (±0.9 kJ/mol)**

isomer	ΔH relative to the lowest isomer listed (kJ/mol)
CC(C)[C@]12CCN[C@@H]1OCC2	93
CC(C)[C@]12CCN[C@H]1OCC2	0

**C13H19N3 (±1.1 kJ/mol)**

isomer	ΔH relative to the lowest isomer listed (kJ/mol)
C(=N/c1ccn[nH]1)/[C@H]1CCC[C@@H]2CCC[C@@H]21	20
C(=N/c1ccn[nH]1)/[C@H]1CCC[C@H]2CCC[C@H]21	12
C(=N/c1ccn[nH]1)/[C@H]1CCC[C@H]2CCC[C@@H]21	6
C(=N\c1ccn[nH]1)/[C@H]1CCC[C@H]2CCC[C@H]21	0